# Electron affinities of radicals (calculated, gas phase, 298.15 K, machine-learned potential, ±0.02 eV)

radical: anion; electron affinity (eV)
- [C]#CCC(C)(O)C#N: [C-]#CCC(C)(O)C#N; 3.730
- C#CCC(C)([O])C#N: C#CCC(C)([O-])C#N; 3.114
- [C]#CCC(O)(C#N)C1CO1: [C-]#CCC(O)(C#N)C1CO1; 3.850
- C#CCC([O])(C#N)C1CO1: C#CCC([O-])(C#N)C1CO1; 3.390
- [C]#CCC(O)(C#N)CC1CCC1: [C-]#CCC(O)(C#N)CC1CCC1; 3.736
- C#CCC([O])(C#N)CC1CCC1: C#CCC([O-])(C#N)CC1CCC1; 3.155
- [C]#CCC(O)(C#N)COC(C)=O: [C-]#CCC(O)(C#N)COC(C)=O; 3.834
- C#CCC([O])(C#N)COC(C)=O: C#CCC([O-])(C#N)COC(C)=O; 3.407
- C#CCC(O)(C#N)COC([CH2])=O: C#CCC(O)(C#N)COC([CH2-])=O; 2.751
- [C]#CCC(O)C#N: [C-]#CCC(O)C#N; 3.756
- C#CC[C](O)C#N: C#CC[C-](O)C#N; 1.318
- C#CCC([O])C#N: C#CCC([O-])C#N; 3.142
- [C]#CCCC(O)(C#N)C1CC1: [C-]#CCCC(O)(C#N)C1CC1; 3.656
- C#CCCC([O])(C#N)C1CC1: C#CCCC([O-])(C#N)C1CC1; 3.253
- C=C(C)C([O])(C#N)CCO: C=C(C)C([O-])(C#N)CCO; 3.188
- C=C(C)C([O])(C#N)CCc1ccccc1: C=C(C)C([O-])(C#N)CCc1ccccc1; 3.120